Bond lengths and angles of C=C[C@@H](O/C=C/C(C)(C)C)C1CCC1, calculated (gas phase, atoms numbered as in the SMILES, hydrogens last):

bond     length (Å)
C1=C2    1.331
C2-C3    1.498
C3-O4    1.426
O4-C5    1.361
C5=C6    1.334
C6-C7    1.509
C7-C8    1.525
C7-C9    1.532
C7-C10   1.532
C3-C11   1.518
C11-C12  1.547
C12-C13  1.546
C13-C14  1.546
C14-C11  1.547
C1-H15   1.083
C1-H16   1.080
C2-H17   1.085
C3-H18   1.097
C5-H19   1.080
C6-H20   1.083
C8-H21   1.090
C8-H22   1.090
C8-H23   1.090
C9-H24   1.090
C9-H25   1.091
C9-H26   1.091
C10-H27  1.091
C10-H28  1.090
C10-H29  1.091
C11-H30  1.090
C12-H31  1.089
C12-H32  1.088
C13-H33  1.089
C13-H34  1.087
C14-H35  1.088
C14-H36  1.088

angle       value (degrees)
C1-C2-C3    124.2
C2-C3-O4    111.0
C2-C3-C11   111.4
O4-C3-C11   105.7
C3-O4-C5    117.9
O4-C5-C6    128.2
C5-C6-C7    124.8
C6-C7-C8    112.9
C6-C7-C9    108.6
C6-C7-C10   108.4
C8-C7-C9    109.1
C8-C7-C10   109.0
C9-C7-C10   108.8
C3-C11-C12  112.7